**Calculated reaction enthalpies from bond strengths (gas phase, 298.15 K, bond dissociation enthalpies in kJ/mol, ±2 kJ/mol)**

O=Cc1ccco1 + OO -> O=CO + Oc1ccco1
Broken: C-C in O=Cc1ccco1 445.2, O-O in OO 209.5
Formed: C-O in O=CO 456.8, C-O in Oc1ccco1 493.6
ΔH = 654.7 - 950.4 = -295.7 kJ/mol

O=[N+]([O-])c1ccc(S)o1 + CCl -> CS + O=[N+]([O-])c1ccc(Cl)o1
Broken: S-C in O=[N+]([O-])c1ccc(S)o1 397.8, C-Cl in CCl 349.7
Formed: S-C in CS 311.1, C-Cl in O=[N+]([O-])c1ccc(Cl)o1 422.5
ΔH = 747.5 - 733.6 = 13.9 kJ/mol

[N-]=[N+]=Cc1ccc(F)o1 + C -> Cc1ccc(F)o1 + C=[N+]=[N-]
Broken: C-C in [N-]=[N+]=Cc1ccc(F)o1 463.8, C-H in C 438.0
Formed: C-C in Cc1ccc(F)o1 477.7, C-H in C=[N+]=[N-] 411.5
ΔH = 901.8 - 889.2 = 12.6 kJ/mol

[N-]=[N+]=Cc1ccc(S)o1 + N -> [N-]=[N+]=CN + Sc1ccco1
Broken: C-C in [N-]=[N+]=Cc1ccc(S)o1 462.4, N-H in N 448.6
Formed: C-N in [N-]=[N+]=CN 337.4, C-H in Sc1ccco1 499.7
ΔH = 911.0 - 837.1 = 73.9 kJ/mol

[SiH3]c1ccco1 + CCl -> Cc1ccc([SiH3])o1 + Cl
Broken: C-H in [SiH3]c1ccco1 499.4, C-Cl in CCl 349.7
Formed: C-C in Cc1ccc([SiH3])o1 471.5, H-Cl in Cl 431.1
ΔH = 849.1 - 902.6 = -53.5 kJ/mol